## Geometry, calculated (isolated molecules, Å, at the energy minimum)

21
C9H9NO2
H 0.754 3.461 -1.936
H 1.851 1.070 3.518
O -0.048 -1.872 0.909
C 0.713 0.715 1.787
O -1.365 -1.901 -0.904
C -0.490 -1.318 -0.069
C -1.714 -3.243 -0.548
H 2.413 1.960 2.001
H -0.819 -0.281 -2.513
C 0.761 2.235 -0.179
H 0.072 -0.000 2.278
H 1.172 3.011 0.450
C 0.453 0.986 0.364
H -2.402 -3.575 -1.317
C -0.365 0.429 -1.838
C 0.510 2.494 -1.515
H -0.828 -3.870 -0.524
C -0.140 0.058 -0.508
N -0.045 1.613 -2.354
H -2.191 -3.261 0.428
C 1.707 1.288 2.471
SMILES: C=Cc1ccncc1C(=O)OC

17
C8H7NO
H -1.850 1.529 -1.953
C 1.611 -1.771 1.311
C 0.286 0.104 -2.331
H 0.863 -1.949 2.072
C -0.293 0.404 -1.005
N -2.122 1.554 0.082
C -1.449 1.186 -1.005
C 1.427 -0.881 0.332
C 0.222 -0.046 0.225
H 2.511 -2.366 1.352
C -1.619 1.133 1.246
H -2.156 1.443 2.134
H -0.253 0.590 -3.165
C -0.475 0.356 1.364
H 2.162 -0.780 -0.452
H -0.114 0.086 2.346
O 1.250 -0.593 -2.553
SMILES: C=Cc1ccncc1C=O

17
C7H6N2O2
H -1.764 1.294 2.985
H -2.174 0.545 -0.628
C -0.601 0.271 1.566
N 2.084 -0.709 0.683
O 2.837 -1.638 0.431
C 1.258 -0.719 -1.601
C -0.243 0.028 0.161
C 0.994 -0.462 -0.261
H -1.548 0.115 -2.972
O 2.184 0.038 1.647
C -1.171 0.220 -0.866
N 0.370 -0.501 -2.565
C -1.522 1.162 1.941
H -0.076 -0.299 2.317
H -2.033 1.795 1.229
C -0.825 -0.039 -2.182
H 2.228 -1.102 -1.886
SMILES: C=Cc1ccncc1[N+](=O)[O-]